# Calculated geometry and vibrations (isolated molecules, Å, at the energy minimum)

## CS[C@H]1CC[C@H](N)C1, C6H13NS

Harmonic vibrations (cm^-1): 30, 95, 147, 173, 207, 268, 295, 357, 389, 411, 606, 656, 743, 760, 833, 869, 892, 927, 938, 960, 975, 990, 1016, 1038, 1077, 1092, 1155, 1183, 1231, 1238, 1271, 1312, 1324, 1344, 1356, 1359, 1388, 1398, 1476, 1480, 1483, 1491, 1500, 1657, 3002, 3040, 3042, 3052, 3068, 3076, 3096, 3103, 3121, 3125, 3145, 3498, 3584
Zero-point energy: 117.7 kcal/mol
Entropy at 298.15 K (vibrations below 60 cm^-1 counted as 60): 392.7 J/(mol K)
Rotational constants (GHz): 3.803, 0.976, 0.916

21
CS[C@H]1CC[C@H](N)C1 C6H13NS
C -0.6628 2.2890 2.2623
H -1.6992 -0.1571 0.9187
H -1.6809 -0.6391 -1.4351
C -0.7590 -0.5385 0.5241
N 1.3841 -1.9248 -0.8919
H 1.0954 0.4957 1.0183
H 2.3099 -1.7804 -1.2733
C 0.7892 0.4221 -1.1337
H 0.3695 -1.1260 -2.6036
H 1.1322 -2.8844 -1.0902
H -1.2470 -2.2265 -0.8016
C -0.9343 -1.1834 -0.8549
S -0.3952 2.2613 0.4836
H -0.3623 -1.2651 1.2299
C 0.4284 -1.0088 -1.5165
H 0.2782 2.1515 2.7916
H -1.3705 1.5201 2.5655
H 1.8557 0.6285 -1.2163
H 0.2654 1.1105 -1.8008
C 0.2747 0.5911 0.3093
H -1.0715 3.2643 2.5145

## CS[C@H]1CC[C@@H](N)C1, C6H13NS

Harmonic vibrations (cm^-1): 58, 102, 164, 168, 206, 277, 321, 343, 395, 399, 594, 690, 742, 753, 821, 843, 892, 916, 929, 966, 976, 982, 1008, 1041, 1062, 1120, 1154, 1166, 1211, 1266, 1276, 1296, 1320, 1331, 1353, 1359, 1366, 1419, 1476, 1479, 1490, 1493, 1506, 1661, 3034, 3042, 3048, 3049, 3061, 3069, 3093, 3112, 3115, 3128, 3145, 3486, 3578
Zero-point energy: 117.7 kcal/mol
Entropy at 298.15 K (vibrations below 60 cm^-1 counted as 60): 390.9 J/(mol K)
Rotational constants (GHz): 2.990, 1.157, 1.065

21
CS[C@H]1CC[C@@H](N)C1 C6H13NS
C -1.2230 0.6866 -0.8458
C -0.2563 0.9467 1.3484
S -0.0359 -1.7491 -1.0812
H 0.7531 0.3877 -1.7383
C 1.6790 -2.2635 -1.2512
H 1.6776 -3.3396 -1.4059
H -1.7372 0.0604 2.4581
H 0.1146 1.6492 2.0955
C 0.1814 0.0371 -0.8792
C 0.8686 0.4552 0.4401
H 1.5572 1.2773 0.2401
C -1.1894 1.6409 0.3498
H -2.1774 1.8388 0.7658
H -0.9975 -0.9659 1.4258
N -0.8422 -0.1891 2.0574
H 2.2512 -2.0379 -0.3541
H -1.4612 1.1827 -1.7840
H 1.4334 -0.3519 0.9035
H 2.1378 -1.7826 -2.1131
H -0.7512 2.5983 0.0572
H -1.9827 -0.0811 -0.6888

## CS[C@H]1CC[C@@H](P(C)C)C1, C8H17PS

Harmonic vibrations (cm^-1): 12, 56, 60, 102, 136, 168, 178, 196, 207, 212, 264, 288, 310, 344, 392, 472, 561, 688, 728, 733, 743, 820, 827, 837, 873, 902, 938, 942, 962, 964, 970, 977, 1000, 1024, 1082, 1093, 1157, 1192, 1226, 1264, 1282, 1291, 1314, 1325, 1327, 1330, 1340, 1356, 1359, 1466, 1468, 1476, 1477, 1482, 1490, 1492, 1495, 1514, 3008, 3020, 3021, 3022, 3031, 3042, 3042, 3052, 3093, 3101, 3109, 3109, 3117, 3125, 3126, 3128, 3144
Zero-point energy: 147.9 kcal/mol
Entropy at 298.15 K (vibrations below 60 cm^-1 counted as 60): 479.7 J/(mol K)
Rotational constants (GHz): 2.012, 0.467, 0.401

27
CS[C@H]1CC[C@@H](P(C)C)C1 C8H17PS
H -1.2837 -2.0974 0.7769
C -0.5448 -2.2888 -2.5294
C 1.2215 -0.1362 -2.7343
H 1.2140 1.0480 0.1414
C -1.4238 -1.0695 0.4461
H 1.3739 3.5685 3.3068
H -0.5713 -2.4317 -3.6093
H -1.8488 -0.6151 2.5663
C 0.1671 0.7797 0.2779
C -1.5761 -0.1091 1.6425
H -2.3199 -1.0520 -0.1765
S -0.3863 2.1182 2.7040
H 1.2584 -0.2236 -3.8198
H -1.4535 -2.7218 -2.1128
H 0.6544 -1.2709 -0.1633
C -0.2280 0.6038 1.7413
C -0.1785 -0.5822 -0.3399
H 1.9492 -0.8244 -2.2996
C 1.3223 2.6859 2.6739
H 0.3200 -2.8172 -2.1233
H 0.4988 -0.0443 2.2398
H 1.6324 2.9558 1.6672
H 1.4963 0.8849 -2.4729
H 1.9885 1.9251 3.0768
P -0.4853 -0.4910 -2.1525
H -2.3468 0.6348 1.4318
H -0.4499 1.5703 -0.1592

## CS[C@H]1CC[C@H]([Si](C)(C)C)C1, C9H20SSi

Harmonic vibrations (cm^-1): 16, 40, 63, 84, 125, 140, 147, 158, 164, 168, 183, 200, 212, 217, 289, 309, 329, 385, 515, 624, 632, 674, 696, 699, 707, 745, 755, 763, 787, 826, 857, 860, 873, 917, 934, 938, 968, 974, 981, 1016, 1072, 1078, 1146, 1173, 1202, 1266, 1275, 1281, 1286, 1288, 1294, 1303, 1335, 1339, 1349, 1360, 1458, 1460, 1461, 1471, 1471, 1474, 1477, 1487, 1491, 1496, 1512, 3009, 3025, 3026, 3026, 3034, 3039, 3041, 3048, 3062, 3088, 3094, 3106, 3107, 3107, 3108, 3109, 3109, 3110, 3126, 3143
Zero-point energy: 169.8 kcal/mol
Entropy at 298.15 K (vibrations below 60 cm^-1 counted as 60): 525.7 J/(mol K)
Rotational constants (GHz): 1.458, 0.437, 0.403

31
CS[C@H]1CC[C@H]([Si](C)(C)C)C1 C9H20SSi
S -0.1894 -0.4738 3.2950
H 1.7959 1.3510 2.5921
Si 0.2616 -0.3404 -1.8044
H -2.0167 -1.4851 4.3908
C -1.9421 -0.7277 3.6143
H 1.7117 -1.3579 -3.5434
H -2.4020 0.1917 3.9724
C 0.3099 -0.3376 0.0688
H -2.4648 -1.0819 2.7288
C 1.1372 1.3008 1.7259
H -2.2033 -0.5243 -2.0282
H 2.2276 0.7738 -0.0798
H 1.6619 -2.3672 -2.0989
C -0.2856 0.8762 2.0878
C 1.6044 0.2822 0.6692
H -1.7552 -0.1593 0.8133
C -0.8450 0.4342 0.7349
H 0.3978 1.4267 -3.5315
H 1.3036 1.9025 -2.0995
H 1.0897 2.2992 1.2874
C 1.7053 -1.3359 -2.4525
H 2.2150 -0.4959 1.1246
H 0.2474 -1.3764 0.4041
H -0.4554 2.0260 -2.1142
C -1.3463 -1.0947 -2.3903
H -1.3986 -1.1150 -3.4800
H -1.4532 -2.1199 -2.0327
H -0.8593 1.6862 2.5407
C 0.3882 1.4161 -2.4403
H -1.0957 1.3383 0.1693
H 2.6552 -0.9119 -2.1236

## CS[C@H]1CC[C@@H]([Si](C)(C)C)C1, C9H20SSi

Harmonic vibrations (cm^-1): 22, 40, 64, 109, 132, 138, 156, 160, 167, 186, 188, 203, 214, 221, 289, 307, 354, 364, 496, 620, 646, 675, 680, 699, 700, 745, 747, 761, 770, 854, 859, 861, 878, 918, 931, 945, 959, 973, 997, 1023, 1050, 1086, 1143, 1161, 1208, 1266, 1271, 1284, 1288, 1289, 1296, 1300, 1331, 1342, 1357, 1359, 1456, 1457, 1461, 1470, 1471, 1474, 1476, 1488, 1491, 1496, 1506, 3012, 3025, 3025, 3026, 3028, 3039, 3042, 3043, 3062, 3089, 3096, 3102, 3107, 3108, 3108, 3109, 3110, 3113, 3128, 3143
Zero-point energy: 169.9 kcal/mol
Entropy at 298.15 K (vibrations below 60 cm^-1 counted as 60): 520.7 J/(mol K)
Rotational constants (GHz): 1.495, 0.457, 0.433

31
CS[C@H]1CC[C@@H]([Si](C)(C)C)C1 C9H20SSi
H -0.6279 -1.7753 -1.6527
H 0.8582 1.6419 -3.7427
H -1.2164 1.3594 -0.1860
H 1.7012 1.2011 0.3521
H -1.3594 1.2285 2.5812
C -0.4442 1.3108 0.5848
H 1.7092 2.4363 -2.4190
C 0.8394 0.5669 0.1201
H 2.4968 -0.9640 -3.1975
C -2.8980 -1.1230 2.8890
C -0.6061 -0.8278 -2.1925
H 0.3741 -1.5194 0.5846
H 3.3351 -0.1678 -1.8672
H -0.0532 2.3875 -2.4329
H 1.9535 -1.0070 1.1761
H 0.8953 0.4202 2.8710
C 2.4442 -0.7401 -2.1308
H -1.5423 -0.3100 -1.9796
H -0.5865 -1.0522 -3.2604
C 0.8464 1.8156 -2.6657
C 0.2369 -0.2497 2.3103
H -0.2137 2.3407 0.8559
H 2.4843 -1.6875 -1.5912
H -2.1311 -1.7233 3.3724
H -3.7682 -1.7492 2.7069
S -2.3467 -0.5063 1.2909
C 0.9254 -0.6827 1.0194
C -0.9698 0.5510 1.8210
Si 0.8813 0.2015 -1.7209
H -3.1849 -0.2983 3.5389
H -0.0331 -1.0779 2.9647

## CS[C@H]1CC[C@H](c2ccc(C#N)cc2)C1, C13H15NS

Harmonic vibrations (cm^-1): 20, 38, 51, 89, 92, 147, 150, 169, 195, 226, 272, 326, 347, 389, 407, 448, 498, 529, 551, 564, 629, 655, 695, 732, 746, 768, 830, 841, 854, 876, 917, 938, 948, 971, 975, 980, 990, 992, 1016, 1040, 1096, 1106, 1134, 1155, 1198, 1200, 1218, 1228, 1263, 1266, 1279, 1306, 1314, 1328, 1334, 1344, 1349, 1360, 1397, 1442, 1476, 1483, 1490, 1495, 1512, 1549, 1608, 1660, 2279, 3014, 3030, 3040, 3041, 3050, 3067, 3101, 3105, 3116, 3126, 3144, 3178, 3198, 3208, 3212
Zero-point energy: 156.4 kcal/mol
Entropy at 298.15 K (vibrations below 60 cm^-1 counted as 60): 506.0 J/(mol K)
Rotational constants (GHz): 1.541, 0.214, 0.194

30
CS[C@H]1CC[C@H](c2ccc(C#N)cc2)C1 C13H15NS
C -2.1961 0.3043 -1.2577
H -1.6271 -1.4443 1.0014
C 1.0200 -1.2484 1.8395
H -2.2156 -1.7576 -1.9568
N 5.1233 -0.0201 4.0791
H 2.1035 -1.7014 3.6407
H -1.2364 1.0426 0.5427
H -3.0736 0.8615 -0.9309
S -2.0173 0.5787 -3.0372
H 2.0472 0.9135 -0.5473
C 0.9846 -0.5135 0.6554
C 2.0520 0.3469 0.3748
C -2.1103 2.3750 -3.0859
H -3.3631 -1.4619 -0.6654
C -2.3640 -1.2183 -1.0198
C 3.1160 0.4823 1.2498
H -0.3801 1.5059 -0.9281
C 4.2321 -0.1262 3.3466
H 0.2187 -1.9331 2.0759
H 3.9353 1.1492 1.0244
C -0.1554 -0.6017 -0.3216
C -0.9474 0.7050 -0.4566
H -0.9571 -2.6399 -0.1107
H -3.0590 2.7184 -2.6776
C -1.2687 -1.6002 -0.0189
C 2.0825 -1.1252 2.7272
H -2.0465 2.6713 -4.1300
C 3.1320 -0.2564 2.4361
H -1.2872 2.8327 -2.5411
H 0.2577 -0.8393 -1.3080